Computed positions (bohr), a relaxed molecule. Atoms in no particular order

C1: at (-0.604, -4.110, -3.130)
H2: at (2.355, 2.845, 0.676)
H3: at (2.057, -6.983, -3.854)
C4: at (0.645, -6.473, -2.450)
H5: at (-4.908, 0.083, -4.032)
S6: at (-3.232, 2.546, 0.286)
C7: at (-1.078, 4.749, 1.762)
C8: at (1.075, 1.341, 4.257)
C9: at (2.435, -1.083, 3.682)
H10: at (-0.723, -8.005, -2.325)
H11: at (2.675, 4.883, 3.285)
C12: at (-1.653, -2.174, -3.715)
H13: at (4.428, -0.717, 3.308)
C14: at (1.428, 3.496, 2.392)
H15: at (1.626, -1.866, 1.950)
O16: at (-0.269, 1.596, 6.093)
C17: at (-1.770, 2.316, -2.709)
H18: at (-0.824, 6.339, 0.489)
H19: at (2.219, -2.413, 5.228)
H20: at (-2.530, 0.724, -6.310)
O21: at (-0.029, 3.624, -3.382)
H22: at (-2.028, 5.369, 3.476)
C23: at (-2.875, 0.220, -4.345)
H24: at (1.583, -6.304, -0.627)

Bonds of each atom but hydrogen, with their lengths:
C1: C4 2.758, C12 2.278
C4: C1 2.758, H3 2.055, H10 2.058, H24 2.057
S6: C7 3.416, C17 3.341
C7: S6 3.416, C14 2.872, H18 2.053, H22 2.055
C8: C9 2.838, C14 2.872, O16 2.290
C9: C8 2.838, H13 2.061, H15 2.066, H19 2.051
C12: C1 2.278, C23 2.761
C14: H2 2.056, C7 2.872, C8 2.872, H11 2.068
O16: C8 2.290
C17: S6 3.341, O21 2.279, C23 2.879
O21: C17 2.279
C23: H5 2.062, C12 2.761, C17 2.879, H20 2.058

Double bonds: C8=O16, C17=O21
Triple bond: C1#C12

SMILES: CC#CCC(=O)SCCC(C)=O

Atoms in the order of the SMILES: C4, C1, C12, C23, C17, O21, S6, C7, C14, C8, C9, O16